Bond dissociation enthalpy by substituent (calculated, gas phase, 298.15 K, from a machine-learned potential, ±2 kJ/mol)

| substituent | molecule | product | bond dissociation enthalpy (kJ/mol) |
| --- | --- | --- | --- |
| H | NC(=O)c1cccnc1 | NC(=O)c1c[c]cnc1 + [H] | 474.6 |
| ethyl | CCc1ncccc1C(N)=O | CCc1nc[c]cc1C(N)=O + [H] | 475.1 |
| isopropyl | CC(C)c1ncccc1C(N)=O | CC(C)c1nc[c]cc1C(N)=O + [H] | 475.2 |
| benzyl | NC(=O)c1cccnc1Cc1ccccc1 | NC(=O)c1c[c]cnc1Cc1ccccc1 + [H] | 475.2 |
| methyl | Cc1ncccc1C(N)=O | Cc1nc[c]cc1C(N)=O + [H] | 475.3 |
| acetyl | CC(=O)c1ncccc1C(N)=O | CC(=O)c1nc[c]cc1C(N)=O + [H] | 475.4 |
| hydroxymethyl | NC(=O)c1cccnc1CO | NC(=O)c1c[c]cnc1CO + [H] | 475.5 |
| cyclopropyl | NC(=O)c1cccnc1C1CC1 | NC(=O)c1c[c]cnc1C1CC1 + [H] | 476.7 |
| trifluoromethyl | NC(=O)c1cccnc1C(F)(F)F | NC(=O)c1c[c]cnc1C(F)(F)F + [H] | 477.1 |
| methylsulfonyl | CS(=O)(=O)c1ncccc1C(N)=O | CS(=O)(=O)c1nc[c]cc1C(N)=O + [H] | 477.5 |
| dimethylamino | CN(C)c1ncccc1C(N)=O | CN(C)c1nc[c]cc1C(N)=O + [H] | 477.9 |
| methylthio | CSc1ncccc1C(N)=O | CSc1nc[c]cc1C(N)=O + [H] | 478.1 |
| bromo | NC(=O)c1cccnc1Br | NC(=O)c1c[c]cnc1Br + [H] | 478.2 |
| mercapto | NC(=O)c1cccnc1S | NC(=O)c1c[c]cnc1S + [H] | 478.3 |
| chloro | NC(=O)c1cccnc1Cl | NC(=O)c1c[c]cnc1Cl + [H] | 478.8 |
| acetoxy | CC(=O)Oc1ncccc1C(N)=O | CC(=O)Oc1nc[c]cc1C(N)=O + [H] | 479.2 |
| nitro | NC(=O)c1cccnc1[N+](=O)[O-] | NC(=O)c1c[c]cnc1[N+](=O)[O-] + [H] | 479.3 |
| methoxy | COc1ncccc1C(N)=O | COc1nc[c]cc1C(N)=O + [H] | 480.3 |
| acetamido | CC(=O)Nc1ncccc1C(N)=O | CC(=O)Nc1nc[c]cc1C(N)=O + [H] | 480.4 |
| hydroxy | NC(=O)c1cccnc1O | NC(=O)c1c[c]cnc1O + [H] | 480.8 |

| substituent | molecule | product | bond dissociation enthalpy (kJ/mol) |
| --- | --- | --- | --- |
| 4-pyridyl | O=P(O)(O)OC(CO)c1ccncc1 | [O]CC(OP(=O)(O)O)c1ccncc1 + [H] | 446.6 |
| trifluoromethoxy | O=P(O)(O)OC(CO)OC(F)(F)F | [O]CC(OC(F)(F)F)OP(=O)(O)O + [H] | 446.8 |
| propargyl | C#CCC(CO)OP(=O)(O)O | C#CCC(C[O])OP(=O)(O)O + [H] | 446.9 |
| trimethylsilyl | C[Si](C)(C)C(CO)OP(=O)(O)O | C[Si](C)(C)C(C[O])OP(=O)(O)O + [H] | 449.0 |
| 4-methylphenyl | Cc1ccc(C(CO)OP(=O)(O)O)cc1 | Cc1ccc(C(C[O])OP(=O)(O)O)cc1 + [H] | 450.2 |
| 4-(trifluoromethyl)phenyl | O=P(O)(O)OC(CO)c1ccc(C(F)(F)F)cc1 | [O]CC(OP(=O)(O)O)c1ccc(C(F)(F)F)cc1 + [H] | 451.5 |
| cyano | N#CC(CO)OP(=O)(O)O | N#CC(C[O])OP(=O)(O)O + [H] | 452.1 |
| chloromethyl | O=P(O)(O)OC(CO)CCl | [O]CC(CCl)OP(=O)(O)O + [H] | 452.4 |
| methyl | CC(CO)OP(=O)(O)O | CC(C[O])OP(=O)(O)O + [H] | 452.4 |
| dimethylphosphino | CP(C)C(CO)OP(=O)(O)O | CP(C)C(C[O])OP(=O)(O)O + [H] | 452.6 |
| fluoro | O=P(O)(O)OC(F)CO | [O]CC(F)OP(=O)(O)O + [H] | 453.1 |
| 4-methoxyphenyl | COc1ccc(C(CO)OP(=O)(O)O)cc1 | COc1ccc(C(C[O])OP(=O)(O)O)cc1 + [H] | 453.4 |
| ethyl | CCC(CO)OP(=O)(O)O | CCC(C[O])OP(=O)(O)O + [H] | 453.8 |
| phenoxy | O=P(O)(O)OC(CO)Oc1ccccc1 | [O]CC(Oc1ccccc1)OP(=O)(O)O + [H] | 455.0 |
| carboxymethyl | O=C(O)CC(CO)OP(=O)(O)O | [O]CC(CC(=O)O)OP(=O)(O)O + [H] | 455.1 |
| H | O=P(O)(O)OCCO | [O]CCOP(=O)(O)O + [H] | 455.3 |
| 4-nitrophenyl | O=[N+]([O-])c1ccc(C(CO)OP(=O)(O)O)cc1 | [O]CC(OP(=O)(O)O)c1ccc([N+](=O)[O-])cc1 + [H] | 455.4 |
| hydroxy | O=P(O)(O)OC(O)CO | [O]CC(O)OP(=O)(O)O + [H] | 458.4 |
| formyl | O=CC(CO)OP(=O)(O)O | [O]CC(C=O)OP(=O)(O)O + [H] | 459.7 |
| methoxycarbonyl | COC(=O)C(CO)OP(=O)(O)O | COC(=O)C(C[O])OP(=O)(O)O + [H] | 468.0 |

| substituent | molecule | product | bond dissociation enthalpy (kJ/mol) |
| --- | --- | --- | --- |
| carbamoyl | NC(=O)c1cccs1 | NC(=O)c1[c]ccs1 + [H] | 478.8 |
| tert-butyl | CC(C)(C)c1cccs1 | CC(C)(C)c1[c]ccs1 + [H] | 479.9 |
| phenyl | c1ccc(-c2cccs2)cc1 | [c]1ccsc1-c1ccccc1 + [H] | 480.1 |
| isopropyl | CC(C)c1cccs1 | CC(C)c1[c]ccs1 + [H] | 482.1 |
| acetyl | CC(=O)c1cccs1 | CC(=O)c1[c]ccs1 + [H] | 482.1 |
| ethyl | CCc1cccs1 | CCc1[c]ccs1 + [H] | 482.2 |
| aminomethyl | NCc1cccs1 | NCc1[c]ccs1 + [H] | 482.3 |
| methyl | Cc1cccs1 | Cc1[c]ccs1 + [H] | 482.4 |
| H | c1ccsc1 | [c]1ccsc1 + [H] | 483.3 |
| dimethylamino | CN(C)c1cccs1 | CN(C)c1[c]ccs1 + [H] | 483.4 |
| amino | Nc1cccs1 | Nc1[c]ccs1 + [H] | 485.3 |
| formyl | O=Cc1cccs1 | O=Cc1[c]ccs1 + [H] | 485.5 |
| acetamido | CC(=O)Nc1cccs1 | CC(=O)Nc1[c]ccs1 + [H] | 485.5 |
| methoxy | COc1cccs1 | COc1[c]ccs1 + [H] | 486.1 |
| ethynyl | C#Cc1cccs1 | C#Cc1[c]ccs1 + [H] | 487.7 |
| chloro | Clc1cccs1 | Clc1[c]ccs1 + [H] | 490.0 |
| cyano | N#Cc1cccs1 | N#Cc1[c]ccs1 + [H] | 490.2 |
| methylsulfonyl | CS(=O)(=O)c1cccs1 | CS(=O)(=O)c1[c]ccs1 + [H] | 491.0 |
| fluoro | Fc1cccs1 | Fc1[c]ccs1 + [H] | 492.8 |
| nitro | O=[N+]([O-])c1cccs1 | O=[N+]([O-])c1[c]ccs1 + [H] | 495.4 |